Relaxed molecules, computed positions (Å). Atoms in the order of the SMILES, hydrogens last

## C[Si](C)(C)C(=O)C(=O)c1ccc(C(F)(F)F)cc1

Double bonds: C5=O6, C7=O8
Aromatic bonds: C9:C10, C9:C18, C10:C11, C11:C12, C12:C17, C17:C18

{"atoms": ["C", "Si", "C", "C", "C", "O", "C", "O", "C", "C", "C", "C", "C", "F", "F", "F", "C", "C", "H", "H", "H", "H", "H", "H", "H", "H", "H", "H", "H", "H", "H"],
 "positions": [[0.294, -3.926, 1.381], [-0.55, -2.338, 1.86], [-2.309, -2.276, 1.251], [-0.445, -2.041, 3.693], [0.434, -0.869, 1.074], [1.275, -0.242, 1.695], [0.223, -0.595, -0.423], [-0.086, -1.567, -1.089], [0.413, 0.75, -1.026], [0.599, 1.895, -0.253], [0.731, 3.135, -0.869], [0.682, 3.222, -2.253], [0.856, 4.544, -2.944], [-0.073, 4.725, -3.893], [0.771, 5.573, -2.1], [2.048, 4.623, -3.55], [0.496, 2.082, -3.034], [0.359, 0.851, -2.42], [-0.202, -4.774, 1.857], [1.337, -3.929, 1.701], [0.264, -4.069, 0.302], [-2.911, -3.028, 1.763], [-2.766, -1.304, 1.441], [-2.356, -2.474, 0.181], [0.594, -1.985, 4.014], [-0.93, -1.105, 3.971], [-0.931, -2.848, 4.243], [0.652, 1.822, 0.821], [0.872, 4.026, -0.277], [0.455, 2.166, -4.111], [0.204, -0.046, -3.001]]}

## O=C(F)CC(=O)c1ccc(Cl)cc1

Double bonds: O1=C2, C5=O6
Aromatic bonds: C7:C8, C7:C13, C8:C9, C9:C10, C10:C12, C12:C13

{"atoms": ["O", "C", "F", "C", "C", "O", "C", "C", "C", "C", "Cl", "C", "C", "H", "H", "H", "H", "H", "H"],
 "positions": [[-1.272, -3.098, -0.331], [-1.629, -2.267, 0.431], [-2.86, -1.73, 0.337], [-0.878, -1.666, 1.581], [-0.756, -0.146, 1.473], [-1.288, 0.56, 2.3], [0.032, 0.423, 0.347], [0.041, 1.811, 0.186], [0.761, 2.395, -0.843], [1.48, 1.579, -1.712], [2.387, 2.3, -2.99], [1.486, 0.199, -1.57], [0.757, -0.377, -0.537], [0.102, -2.135, 1.625], [-1.427, -1.868, 2.498], [-0.526, 2.417, 0.878], [0.774, 3.466, -0.978], [2.05, -0.412, -2.258], [0.764, -1.453, -0.437]]}